**Bond strengths (calculated, gas phase, 298.15 K, from a machine-learned potential, ±1.9 kJ/mol)**

**CS(=O)(=O)CC(=O)F**

| bond | radicals formed | bond dissociation enthalpy (kJ/mol) |
| --- | --- | --- |
| C-F | CS(=O)(=O)C[C]=O + fluorine atom, [F] | 502.1 |
| C-H | [CH2]S(=O)(=O)CC(=O)F + hydrogen atom, [H] | 441.0 |
| C-H | CS(=O)(=O)[CH]C(=O)F + hydrogen atom, [H] | 413.8 |
| C-C | [CH2]S(C)(=O)=O + O=[C]F | 391.4 |
| C-S | methyl radical, [CH3] + O=C(F)C[S](=O)=O | 310.0 |
| C-S | C[S](=O)=O + [CH2]C(=O)F | 260.4 |

**CS(=O)(=O)CC(=O)c1ccccc1**

| bond | radicals formed | bond dissociation enthalpy (kJ/mol) |
| --- | --- | --- |
| C-H | CS(=O)(=O)CC(=O)c1c[c]ccc1 + hydrogen atom, [H] | 472.8 |
| C-H | CS(=O)(=O)CC(=O)c1cc[c]cc1 + hydrogen atom, [H] | 472.5 |
| C-H | CS(=O)(=O)CC(=O)c1[c]cccc1 + hydrogen atom, [H] | 469.1 |
| C-H | [CH2]S(=O)(=O)CC(=O)c1ccccc1 + hydrogen atom, [H] | 437.8 |
| C-C | CS(=O)(=O)C[C]=O + phenyl radical, [c]1ccccc1 | 422.0 |
| C-H | CS(=O)(=O)[CH]C(=O)c1ccccc1 + hydrogen atom, [H] | 412.8 |
| C-C | [CH2]S(C)(=O)=O + O=[C]c1ccccc1 | 358.2 |
| C-S | methyl radical, [CH3] + O=C(C[S](=O)=O)c1ccccc1 | 310.4 |
| C-S | C[S](=O)=O + [CH2]C(=O)c1ccccc1 | 272.3 |

**CS(=O)(=O)CC=O**

| bond | radicals formed | bond dissociation enthalpy (kJ/mol) |
| --- | --- | --- |
| C-H | [CH2]S(=O)(=O)CC=O + hydrogen atom, [H] | 438.1 |
| C-H | CS(=O)(=O)[CH]C=O + hydrogen atom, [H] | 407.4 |
| C-H | CS(=O)(=O)C[C]=O + hydrogen atom, [H] | 380.8 |
| C-C | [CH2]S(C)(=O)=O + formyl radical, [CH]=O | 350.8 |
| C-S | methyl radical, [CH3] + O=CC[S](=O)=O | 308.8 |
| C-S | C[S](=O)=O + [CH2]C=O | 261.0 |